## Bond lengths and angles, calculated (gas phase, atoms numbered as in the SMILES, hydrogens last)

### CCOC(=O)[C@]1([C@H](N)C(C)(C)C)[C@@H](CO)[C@@H](C)[C@@H](Br)C[C@H]1C

bond,length (Å)
C1-C2,1.507
C2-O3,1.440
O3-C4,1.349
C4=O5,1.207
C4-C6,1.530
C6-C7,1.594
C7-N8,1.463
C7-C9,1.567
C9-C10,1.529
C9-C11,1.534
C9-C12,1.532
C6-C13,1.561
C13-C14,1.534
C14-O15,1.429
C13-C16,1.547
C16-C17,1.522
C16-C18,1.522
C18-Br19,1.984
C18-C20,1.519
C20-C21,1.532
C21-C22,1.530
C21-C6,1.557
C1-H23,1.088
C1-H24,1.089
C1-H25,1.088
C2-H26,1.089
C2-H27,1.089
C7-H28,1.089
N8-H29,1.009
N8-H30,1.011
C10-H31,1.088
C10-H32,1.090
C10-H33,1.092
C11-H34,1.092
C11-H35,1.088
C11-H36,1.091
C12-H37,1.089
C12-H38,1.091
C12-H39,1.089
C13-H40,1.085
C14-H41,1.090
C14-H42,1.090
O15-H43,0.959
C16-H44,1.094
C17-H45,1.091
C17-H46,1.088
C17-H47,1.087
C18-H48,1.087
C20-H49,1.090
C20-H50,1.096
C21-H51,1.088
C22-H52,1.089
C22-H53,1.090
C22-H54,1.084

angle,value (degrees)
C1-C2-O3,107.0
C2-O3-C4,115.1
O3-C4-O5,121.7
O3-C4-C6,112.2
O5-C4-C6,126.0
C4-C6-C7,106.6
C4-C6-C13,107.1
C4-C6-C21,108.8
C7-C6-C13,115.1
C7-C6-C21,109.3
C13-C6-C21,109.8
C6-C7-N8,113.4
C6-C7-C9,120.1
N8-C7-C9,106.9

### CCOC(=O)[C@]1([C@@H](N)C(C)(C)C)[C@H](C)C[C@@H](Br)[C@@H](C)[C@H]1CO

bond,length (Å)
C1-C2,1.507
C2-O3,1.440
O3-C4,1.341
C4=O5,1.210
C4-C6,1.525
C6-C7,1.593
C7-N8,1.467
C7-C9,1.580
C9-C10,1.531
C9-C11,1.538
C9-C12,1.529
C6-C13,1.578
C13-C14,1.531
C13-C15,1.532
C15-C16,1.514
C16-Br17,1.963
C16-C18,1.526
C18-C19,1.525
C18-C20,1.552
C20-C21,1.543
C21-O22,1.416
C20-C6,1.561
C1-H23,1.088
C1-H24,1.088
C1-H25,1.089
C2-H26,1.089
C2-H27,1.089
C7-H28,1.090
N8-H29,1.011
N8-H30,1.008
C10-H31,1.091
C10-H32,1.091
C10-H33,1.081
C11-H34,1.090
C11-H35,1.092
C11-H36,1.089
C12-H37,1.089
C12-H38,1.091
C12-H39,1.090
C13-H40,1.084
C14-H41,1.090
C14-H42,1.090
C14-H43,1.089
C15-H44,1.091
C15-H45,1.090
C16-H46,1.087
C18-H47,1.094
C19-H48,1.087
C19-H49,1.089
C19-H50,1.088
C20-H51,1.091
C21-H52,1.090
C21-H53,1.088
O22-H54,0.963

angle,value (degrees)
C1-C2-O3,106.9
C2-O3-C4,115.3
O3-C4-O5,121.7
O3-C4-C6,112.5
O5-C4-C6,125.7
C4-C6-C7,112.1
C4-C6-C13,104.3
C4-C6-C20,106.5
C7-C6-C13,108.1
C7-C6-C20,119.4
C13-C6-C20,105.2
C6-C7-N8,108.3
C6-C7-C9,120.8
N8-C7-C9,112.4

### O=C(/C=C/c1ccc(Cl)cc1)OCCO

bond,length (Å)
O1=C2,1.213
C2-C3,1.473
C3=C4,1.340
C4-C5,1.460
C5:C6,1.400
C6:C7,1.385
C7:C8,1.392
C8-Cl9,1.728
C8:C10,1.387
C10:C11,1.389
C2-O12,1.337
O12-C13,1.445
C13-C14,1.520
C14-O15,1.407
C11:C5,1.397
C3-H16,1.080
C4-H17,1.085
C6-H18,1.081
C7-H19,1.080
C10-H20,1.080
C11-H21,1.082
C13-H22,1.089
C13-H23,1.086
C14-H24,1.096
C14-H25,1.090
O15-H26,0.965

angle,value (degrees)
O1-C2-C3,125.0
O1-C2-O12,124.0
C3-C2-O12,111.0
C2-C3-C4,119.6
C3-C4-C5,126.8
C4-C5-C6,123.0
C4-C5-C11,118.6
C6-C5-C11,118.4
C5-C6-C7,120.9
C6-C7-C8,119.3
C7-C8-Cl9,119.4
C7-C8-C10,121.1
Cl9-C8-C10,119.6
C8-C10-C11,118.9